Bond dissociation enthalpies (calculated, isolated molecules, 298.15 K, some bonds left out, from a machine-learned potential, ±0.5 kcal/mol):

O=NOCCCl

bond: radicals formed, bond dissociation enthalpy (kcal/mol)
N-O: [N]=O + [O]CCCl, 41.1
C-O: [O]N=O + [CH2]CCl, 58.6
C-Cl: [CH2]CON=O + chlorine atom ([Cl]), 84.5
C-C: [CH2]ON=O + [CH2]Cl, 85.8
C-H: O=NOC[CH]Cl + hydrogen atom ([H]), 98.0

COCCCCSC

C-S: [CH2]CCCOC + C[S], 72.9
C-S: COCCCC[S] + methyl radical ([CH3]), 73.0
C-C: [CH2]CCOC + [CH2]SC, 81.8
C-O: methyl radical ([CH3]) + CSCCCC[O], 84.0
C-O: methoxy radical (C[O]) + [CH2]CCCSC, 86.2
C-C: [CH2]OC + [CH2]CCSC, 86.7
C-C: [CH2]COC + [CH2]CSC, 89.2
C-H: COCCC[CH]SC + hydrogen atom ([H]), 92.7
C-H: [CH2]SCCCCOC + hydrogen atom ([H]), 93.1
C-H: CO[CH]CCCSC + hydrogen atom ([H]), 95.2
C-H: [CH2]OCCCCSC + hydrogen atom ([H]), 96.1
C-H: COCC[CH]CSC + hydrogen atom ([H]), 97.6
C-H: COC[CH]CCSC + hydrogen atom ([H]), 100.1

C=CC(N)OC#N

C-O: C=C[CH]N + N#C[O], 53.5
C-N: C=C[CH]OC#N + amino radical ([NH2]), 81.5
C-H: C=C[C](N)OC#N + hydrogen atom ([H]), 88.0
C-C: vinyl radical ([CH]=C) + N#CO[CH]N, 102.5
N-H: C=CC([NH])OC#N + hydrogen atom ([H]), 107.4
C-H: C=[C]C(N)OC#N + hydrogen atom ([H]), 110.5
C-H: [CH]=CC(N)OC#N + hydrogen atom ([H]), 112.4
C-O: C=CC(N)[O] + [C]#N, 112.8

O=C(O)c1cnnnc1

C-C: O=[C]O + [c]1cnnnc1, 101.9
C-H: O=C(O)c1[c]nnnc1 + hydrogen atom ([H]), 108.7
C-O: O=[C]c1cnnnc1 + hydroxyl radical ([OH]), 111.1
O-H: [O]C(=O)c1cnnnc1 + hydrogen atom ([H]), 112.4

CS(=O)(=O)NCC1CC1

C-S: methyl radical ([CH3]) + O=[S](=O)NCC1CC1, 74.5
N-S: C[S](=O)=O + [NH]CC1CC1, 75.5
C-N: CS([NH])(=O)=O + [CH2]C1CC1, 86.3
C-H: CS(=O)(=O)N[CH]C1CC1 + hydrogen atom ([H]), 94.1
C-C: [CH2]NS(C)(=O)=O + [CH]1CC1, 95.0
N-H: CS(=O)(=O)[N]CC1CC1 + hydrogen atom ([H]), 101.0
C-H: [CH2]S(=O)(=O)NCC1CC1 + hydrogen atom ([H]), 104.0
C-H: CS(=O)(=O)NC[C]1CC1 + hydrogen atom ([H]), 107.3
C-H: CS(=O)(=O)NCC1[CH]C1 + hydrogen atom ([H]), 108.9

CC(C#N)C(F)(F)F

C-C: methyl radical ([CH3]) + N#C[CH]C(F)(F)F, 87.1
C-C: C[CH]C#N + F[C](F)F, 87.4
C-H: C[C](C#N)C(F)(F)F + hydrogen atom ([H]), 93.2
C-H: [CH2]C(C#N)C(F)(F)F + hydrogen atom ([H]), 104.1
C-C: C[CH]C(F)(F)F + [C]#N, 115.7
C-F: CC(C#N)[C](F)F + fluorine atom ([F]), 127.0